Geometry and vibrations, calculated (isolated molecules, Å, at the energy minimum)

C=C(C)[C@@H]1N[C@@H]1C(F)(F)F, C6H8F3N:

Harmonic vibrations (cm^-1): 31, 63, 116, 184, 184, 238, 276, 370, 380, 436, 524, 532, 539, 623, 681, 730, 787, 844, 934, 939, 940, 954, 1008, 1028, 1074, 1102, 1169, 1185, 1197, 1210, 1249, 1286, 1343, 1414, 1440, 1452, 1489, 1499, 1514, 1713, 3029, 3088, 3112, 3133, 3154, 3168, 3250, 3540
Zero-point energy: 3.729 eV
Entropy at 298.15 K (vibrations below 60 cm^-1 counted as 60): 408.5 J/(mol K)
Rotational constants (GHz): 2.130, 1.011, 0.913

18
C=C(C)[C@@H]1N[C@@H]1C(F)(F)F
C -0.0178 0.1892 1.5446
H 2.2608 -0.1914 -1.5254
H -0.3893 -1.7497 2.0656
H 1.3024 1.2632 -1.3006
F -0.0422 2.4372 0.9346
H 0.6233 0.3284 2.4054
C -0.8427 -1.0865 -1.5812
C 1.2714 0.2419 -1.6843
C 0.2169 -0.5536 -0.9763
N -0.6731 -1.0981 1.3453
H 1.4100 -1.1914 0.7152
H -0.9935 -0.9612 -2.6441
H 1.0804 0.2789 -2.7539
F -1.7406 1.2623 0.3188
F -1.4922 1.7861 2.3900
C 0.4508 -0.7382 0.4820
C -0.8409 1.4132 1.2789
H -1.5837 -1.6304 -1.0146

C=C(C)[C@@H]1N[C@H]1C(F)(F)F, C6H8F3N:

Harmonic vibrations (cm^-1): 44, 72, 101, 156, 184, 236, 280, 357, 399, 430, 498, 534, 559, 587, 677, 741, 830, 852, 903, 939, 940, 994, 1024, 1051, 1071, 1116, 1143, 1195, 1202, 1221, 1281, 1291, 1304, 1396, 1417, 1442, 1489, 1497, 1510, 1710, 3032, 3091, 3135, 3142, 3154, 3182, 3251, 3516
Zero-point energy: 3.730 eV
Entropy at 298.15 K (vibrations below 60 cm^-1 counted as 60): 411.3 J/(mol K)
Rotational constants (GHz): 2.613, 0.773, 0.693

18
C=C(C)[C@@H]1N[C@H]1C(F)(F)F
F -0.4458 0.4674 -2.9369
H -1.8320 -0.0431 0.0124
C 0.3370 0.3890 -0.2336
H 0.0661 1.6461 2.1190
F -1.4715 -1.3233 -2.3023
F -2.5500 0.5305 -2.4842
H 0.8051 0.3138 3.1843
N -0.4801 1.5997 -0.3403
C 0.5238 0.6717 2.2040
H 0.6777 -2.1928 0.7730
C -1.0765 0.3102 -0.6760
C 0.7334 -0.0768 1.1217
H 2.2567 -1.4669 0.5345
C -1.3844 -0.0045 -2.1044
H 1.6434 -1.7084 2.1739
C 1.3628 -1.4364 1.1595
H 1.0716 0.2262 -1.0146
H -0.2373 2.0976 -1.1900

NNc1ccccc1C#C[C@@H]1CCCCc2occc21, C17H18N2O:

Harmonic vibrations (cm^-1): 15, 29, 34, 64, 100, 116, 124, 163, 173, 212, 236, 254, 288, 313, 344, 359, 371, 384, 403, 419, 484, 487, 503, 538, 569, 583, 587, 610, 622, 665, 708, 719, 750, 752, 758, 764, 828, 839, 848, 866, 879, 896, 911, 947, 948, 954, 975, 988, 1029, 1051, 1066, 1073, 1080, 1110, 1116, 1126, 1163, 1173, 1175, 1189, 1217, 1254, 1258, 1264, 1283, 1296, 1310, 1318, 1324, 1328, 1341, 1349, 1378, 1387, 1390, 1400, 1454, 1478, 1484, 1486, 1491, 1495, 1496, 1541, 1548, 1626, 1653, 1661, 1692, 2288, 2992, 3012, 3015, 3031, 3037, 3069, 3078, 3088, 3095, 3185, 3195, 3205, 3213, 3251, 3289, 3448, 3560, 3579
Zero-point energy: 8.652 eV
Entropy at 298.15 K (vibrations below 60 cm^-1 counted as 60): 559.0 J/(mol K)
Rotational constants (GHz): 0.680, 0.168, 0.139

38
NNc1ccccc1C#C[C@@H]1CCCCc2occc21
H -3.8137 -0.0568 1.2213
C 0.2452 -0.7839 -1.3248
C 2.8089 -2.2926 -2.6425
C 0.3229 -2.9551 -2.7262
C -0.2718 -2.2194 -1.5264
N 0.2023 4.0291 1.8912
H -4.1646 3.2094 3.9676
H 2.6879 -1.7302 -3.5737
H -1.3527 -2.1604 -1.6611
H 0.1587 -0.2702 -2.2898
H 4.3991 0.0825 0.8013
C -2.1087 1.2149 1.3736
N -0.2418 2.7111 1.6726
C -1.5489 2.3569 1.9877
H 0.0586 2.3725 0.7720
C -3.4030 0.8174 1.7063
H 1.9877 -4.1050 -3.4133
C -3.5959 2.6484 3.2395
H -0.5463 4.6894 1.7038
C 3.5779 -0.2373 0.1875
O 3.8897 -1.0808 -0.8332
H 0.4611 4.1233 2.8637
H 0.2207 -2.3291 -3.6190
H -1.8895 3.9325 3.4068
C -0.6132 -0.0704 -0.3770
C -4.1517 1.5275 2.6357
C 2.2479 0.0124 0.2092
C -2.3076 3.0635 2.9207
H -0.2929 -3.8387 -2.9035
H 1.8947 -3.9741 -1.6657
H 3.8133 -2.7148 -2.6584
H 1.7205 0.6275 0.9182
C -1.3315 0.4907 0.4194
C 1.7735 -3.4141 -2.5960
C 1.6849 -0.7288 -0.8832
H -5.1535 1.2098 2.8840
H -0.0923 -2.7847 -0.6093
C 2.7242 -1.3722 -1.4790

O=C(Nc1cnccn1)c1cnc(S(=O)(=O)NC2CC2)[nH]1, C11H12N6O3S:

Harmonic vibrations (cm^-1): 16, 20, 43, 46, 52, 70, 80, 125, 145, 157, 181, 193, 239, 242, 302, 321, 352, 355, 385, 410, 424, 435, 497, 509, 524, 585, 587, 614, 634, 644, 664, 689, 726, 771, 772, 773, 822, 859, 862, 863, 864, 888, 911, 963, 986, 987, 1001, 1026, 1031, 1037, 1064, 1079, 1098, 1124, 1135, 1179, 1190, 1198, 1202, 1204, 1207, 1227, 1260, 1284, 1318, 1336, 1387, 1410, 1427, 1444, 1446, 1451, 1470, 1474, 1491, 1515, 1558, 1588, 1594, 1630, 1740, 3155, 3159, 3173, 3186, 3204, 3245, 3246, 3247, 3259, 3596, 3610, 3620
Zero-point energy: 6.702 eV
Entropy at 298.15 K (vibrations below 60 cm^-1 counted as 60): 593.0 J/(mol K)
Rotational constants (GHz): 0.921, 0.102, 0.096

33
O=C(Nc1cnccn1)c1cnc(S(=O)(=O)NC2CC2)[nH]1
H -3.0041 5.0036 1.4521
H 4.3990 -6.3647 -1.8427
N 0.3165 1.0716 -0.7937
C 2.1344 -3.4691 -1.1765
O 0.0974 3.8469 -0.8619
N 4.2501 -4.3035 -1.8513
C -2.5701 4.0590 1.7462
C -2.7970 3.5820 3.1516
H 0.3372 -2.7823 -0.5696
N 1.6307 -4.6825 -0.9758
H 3.8373 -2.2748 -1.7768
O 2.4148 -0.5767 -1.4823
C -0.9679 -0.5223 -0.0376
C 1.4046 -1.0998 -1.0458
C -3.5022 2.9181 2.0041
O -2.3757 3.5137 -1.0480
C 3.7476 -5.5238 -1.6515
H -0.4834 4.2668 1.4970
H 1.0846 1.5871 -1.1956
H 2.0403 -6.6993 -1.0566
H -3.3623 4.2264 3.8060
N -1.2893 3.7583 1.1663
H -1.9871 3.0402 3.6150
H -1.3937 -1.4634 0.2675
N 1.2293 -2.4447 -0.8942
C 2.4446 -5.7095 -1.2164
S -1.1390 3.3139 -0.3817
C 3.4505 -3.2675 -1.6178
N -1.6458 0.6476 0.1502
H -3.1655 1.9387 1.7003
C -0.8392 1.5769 -0.3193
C 0.2561 -0.2828 -0.6271
H -4.5529 3.1158 1.8658

O=C(Nc1nsnc1B(O)O)[C@@H]1CCCC[C@@H]1/N=N/[C@@H]1CCN1, C12H19BN6O3S:

Harmonic vibrations (cm^-1): 24, 43, 50, 64, 72, 82, 95, 102, 122, 138, 150, 164, 177, 193, 205, 253, 280, 289, 310, 313, 337, 347, 401, 415, 446, 470, 481, 503, 524, 533, 550, 564, 576, 633, 638, 684, 738, 745, 762, 775, 779, 795, 812, 826, 854, 858, 864, 881, 884, 929, 932, 953, 962, 973, 995, 1018, 1024, 1025, 1050, 1060, 1093, 1104, 1113, 1115, 1136, 1144, 1161, 1184, 1193, 1213, 1225, 1242, 1263, 1267, 1274, 1281, 1298, 1308, 1326, 1338, 1350, 1358, 1362, 1373, 1382, 1383, 1394, 1402, 1428, 1441, 1466, 1485, 1487, 1488, 1492, 1496, 1507, 1532, 1578, 1607, 1751, 3011, 3024, 3028, 3043, 3047, 3053, 3057, 3058, 3081, 3082, 3098, 3109, 3116, 3122, 3166, 3495, 3517, 3633, 3860
Zero-point energy: 9.197 eV
Entropy at 298.15 K (vibrations below 60 cm^-1 counted as 60): 634.1 J/(mol K)
Rotational constants (GHz): 0.321, 0.208, 0.167

42
O=C(Nc1nsnc1B(O)O)[C@@H]1CCCC[C@@H]1/N=N/[C@@H]1CCN1
H 0.5852 -2.3532 3.6301
C -1.9484 -0.6818 -1.7896
H -2.1228 -0.1357 2.4017
C 0.1832 1.0735 3.3373
H -0.8185 -1.4183 4.1133
H -1.7549 -2.8115 -2.1695
N 0.1915 2.0436 -0.1997
C 2.0069 1.5229 -1.8859
H 1.8124 -0.2974 3.0507
O 3.8605 -0.0034 -1.1009
N 2.4750 2.0666 -3.0044
H -1.1119 -2.3256 1.8046
B 2.5483 0.0997 -1.4340
C -0.4452 1.0901 1.9390
H -1.1322 1.9370 1.8702
N -1.8660 -0.0653 0.3678
N -1.4666 -0.9246 -0.4304
H 4.0914 -0.9159 -0.9154
H -2.7513 0.0594 -1.7813
H -0.7615 0.6203 -2.9502
C -1.3167 -1.2966 -3.7043
C 0.9376 2.3136 -1.3434
C -1.2748 -0.1949 1.7122
O 1.7760 -1.0058 -1.5648
N 0.6209 3.3867 -2.0425
S 1.6279 3.4203 -3.3224
H 0.3590 -1.5229 1.2894
H -1.8890 -0.8045 -4.4903
H -0.5402 -1.9137 -4.1487
H -0.6293 1.2144 4.0557
C 0.0318 -1.4370 3.4234
C -2.2127 -1.9391 -2.6278
H -3.2448 -2.1455 -2.8894
H 1.2385 -0.1911 4.7110
C 0.9190 -0.2224 3.6684
H 0.8518 1.9290 3.4409
C -0.4777 -1.4571 1.9851
C 0.5891 1.2377 0.8356
N -0.8113 -0.3518 -2.6697
H -0.6702 2.5545 -0.1108
O 1.6649 0.6702 0.8330
H 0.8754 -0.8243 -1.8943

O=C(Nc1nsnc1B(O)O)[C@@H]1CCCC[C@@H]1/N=N/[C@H]1CCN1, C12H19BN6O3S:

Harmonic vibrations (cm^-1): 8, 27, 28, 50, 61, 76, 80, 91, 108, 128, 148, 157, 163, 182, 212, 232, 264, 282, 309, 318, 338, 355, 393, 399, 440, 480, 492, 507, 541, 558, 566, 585, 629, 634, 652, 657, 665, 715, 741, 770, 773, 775, 795, 814, 842, 847, 863, 869, 915, 927, 932, 940, 961, 981, 992, 995, 1022, 1042, 1046, 1052, 1057, 1088, 1105, 1108, 1116, 1121, 1155, 1168, 1176, 1195, 1216, 1234, 1246, 1271, 1277, 1279, 1301, 1320, 1322, 1338, 1344, 1347, 1354, 1365, 1376, 1393, 1397, 1407, 1414, 1432, 1472, 1484, 1486, 1490, 1495, 1506, 1529, 1553, 1595, 1605, 1784, 3013, 3014, 3023, 3036, 3044, 3054, 3058, 3070, 3079, 3082, 3091, 3092, 3107, 3113, 3158, 3522, 3583, 3826, 3851
Zero-point energy: 9.185 eV
Entropy at 298.15 K (vibrations below 60 cm^-1 counted as 60): 644.6 J/(mol K)
Rotational constants (GHz): 0.337, 0.169, 0.137

42
O=C(Nc1nsnc1B(O)O)[C@@H]1CCCC[C@@H]1/N=N/[C@H]1CCN1
N 2.9502 -1.6013 -1.6505
O -3.4155 -1.6105 4.4893
H 3.0820 -0.6051 -1.7777
H 1.6607 -3.9127 -1.0329
C 0.5910 3.4306 -1.5604
H -1.7528 0.2550 1.3396
N 1.5663 -0.8658 0.3178
H 0.4463 1.4332 -2.3632
C -1.1828 0.1272 -0.6314
N 1.6230 0.2373 -0.2421
H 0.8147 3.8864 -2.5252
C 1.5789 2.5438 0.5705
H -3.7381 -2.5071 4.3595
C -2.3458 -1.5780 0.7387
H 2.5024 2.3360 1.1133
H 0.2983 -2.7775 -0.8114
N -1.8034 -0.3271 0.5175
H -1.0843 2.2796 -2.3175
C 1.3443 -2.8754 -1.0897
H 2.0632 -2.7966 -3.2235
H 2.3934 4.1494 -0.6060
C 2.3247 -1.9225 -0.3735
C -0.4749 1.4599 -0.4314
H 2.9860 -2.3426 0.3847
H -1.1325 2.1178 0.1480
H -2.4386 0.5939 4.1734
C 0.7905 1.2462 0.4281
H -0.0487 4.1348 -1.0182
B -2.8928 -1.1094 3.3475
N -3.3277 -3.1890 2.0429
N -2.4418 -2.5244 -0.1749
H 0.5090 0.8609 1.4121
H 2.5448 2.5650 -1.3492
O -2.3786 0.1556 3.3213
C -2.8536 -1.9466 2.0311
S -3.1343 -3.8048 0.5523
C 1.8749 3.2043 -0.7715
O -1.1737 -0.4841 -1.6733
H 1.0583 -1.4163 -2.7026
C 1.7847 -2.1644 -2.3837
H 0.9891 3.2251 1.1902
C -0.1567 2.1190 -1.7680